**Bonds broken and formed (computed, gas phase, 298.15 K, bond dissociation enthalpies in kcal/mol, ±0.6 kcal/mol)**

Oc1cccnc1Cl + BrBr (bromine) → Oc1ccc(Br)nc1Cl + Br (hydrogen bromide): ΔH -10.0 kcal/mol
  broken: C-H in Oc1cccnc1Cl 109.6, Br-Br in BrBr (bromine) 46.0
  formed: C-Br in Oc1ccc(Br)nc1Cl 78.4, H-Br in Br (hydrogen bromide) 87.2

Oc1ncccc1Cc1ccccc1 + ClCl (chlorine) → Cl (hydrogen chloride) + Oc1ncccc1C(Cl)c1ccccc1: ΔH -28.1 kcal/mol
  broken: H-C in Oc1ncccc1Cc1ccccc1 82.8, Cl-Cl in ClCl (chlorine) 57.8
  formed: H-Cl in Cl (hydrogen chloride) 103.0, C-Cl in Oc1ncccc1C(Cl)c1ccccc1 65.7